## Reaction thermochemistry (computed, gas phase, 298.15 K, ±0.04 eV)

reaction: type | reaction enthalpy (eV) | ΔG (eV)
NC=CC=CCc1ccccc1 + Cl ⇌ NC=CC(Cl)CCc1ccccc1: addition of hydrogen chloride to the C=C bond | -0.513 | -0.012
NC=CC=CCc1ccccc1 + O[N+](=O)[O-] ⇌ NC=CC=CCc1ccc([N+](=O)[O-])cc1 + O: nitration of the aromatic ring with nitric acid | -1.362 | -1.294
c1ccc(C2CCC(c3ccccc3)C2)cc1 + ClCl ⇌ ClC1CC(c2ccccc2)CC1c1ccccc1 + Cl: chlorination of a saturated carbon | -1.363 | -1.322
c1ccc(C2CCC(c3ccccc3)C2)cc1 + ClCl ⇌ Clc1ccccc1C1CCC(c2ccccc2)C1 + Cl: chlorination of the aromatic ring | -1.280 | -1.231
CC(=O)OCC(=O)NCC(F)(F)F + ClCl ⇌ CC(=O)OCC(=O)NC(Cl)C(F)(F)F + Cl: chlorination of a saturated carbon | -1.113 | -1.078
CC(=O)OCC(=O)NCC(F)(F)F + O ⇌ CC(=O)O + O=C(CO)NCC(F)(F)F: hydrolysis of the C(=O)-O bond | 0.090 | -0.024
CS(=O)(=O)c1cc(C(F)(F)F)cc(C=O)n1 + O[N+](=O)[O-] ⇌ CS(=O)(=O)c1nc(C=O)cc(C(F)(F)F)c1[N+](=O)[O-] + O: nitration of the aromatic ring with nitric acid | -0.572 | -0.487
CS(=O)(=O)c1cc(C(F)(F)F)cc(C=O)n1 + CO ⇌ COC(O)c1cc(C(F)(F)F)cc(S(C)(=O)=O)n1: addition of methanol to the carbonyl group | -0.516 | 0.043